Calculated tautomeric equilibria (gas phase, 298.15 K, ±0.6 kcal/mol)

tautomer A                  tautomer B                  ΔH (A to B) (kcal/mol)  ΔG (A to B) (kcal/mol)  B at equilibrium (%)
C=C(O)NN1CCN(C(N)=O)CC1     CC(=O)NN1CCN(C(N)=O)CC1     -22.1                   -22.9                   >99
CC(O)=NN1CCN(C(N)=O)CC1     CC(=O)NN1CCN(C(N)=O)CC1     -3.8                    -4.5                    >99
CC(=O)NN1CCN(C(=N)O)CC1     CC(=O)NN1CCN(C(N)=O)CC1     -14.4                   -14.5                   >99
CC(O)=NN1CCN(C(=N)O)CC1     CC(=O)NN1CCN(C(N)=O)CC1     -20.1                   -21.1                   >99
CC(O)=NN1CCN(CN)CC1         CC(=O)NN1CCN(CN)CC1         -4.6                    -5.3                    >99
C=C(O)NN1CCN(CN)CC1         CC(=O)NN1CCN(CN)CC1         -21.2                   -22.2                   >99
C=C(O)NN1CCN(Cc2ccccc2)CC1  CC(=O)NN1CCN(Cc2ccccc2)CC1  -22.5                   -23.6                   >99
CC(O)=NN1CCN(Cc2ccccc2)CC1  CC(=O)NN1CCN(Cc2ccccc2)CC1  -6.1                    -6.9                    >99